## Computed isomers (gas phase, 298.15 K)

### C5H7FO2 (±1.5 kJ/mol)

isomer               ΔH relative to the lowest isomer listed (kJ/mol)
COC(=O)/C(C)=C/F     0.0
C=C[C@@H](F)O/C=C\O  116.8

### C8H13NO (±1.9 kJ/mol)

isomer                         ΔH relative to the lowest isomer listed (kJ/mol)
CC(=O)N[C@@H]1CC=CCC1          0.0
CC(=O)N[C@@H]1C=CCCC1          2.2
N[C@@H]1CCC=C[C@H]1[C@@H]1CO1  173.1
N[C@@H]1C=CCC[C@H]1[C@@H]1CO1  176.7

### C11H11FN2O2 (±1.1 kJ/mol)

isomer                         ΔH relative to the lowest isomer listed (kJ/mol)
CC(=O)NCC(=O)/N=C/c1ccc(F)cc1  0.0
CC(=O)NCC(=O)/N=C\c1ccc(F)cc1  10.1

### C15H16 (±3 kJ/mol)

isomer                       ΔH relative to the lowest isomer listed (kJ/mol)
Cc1ccc(CCc2ccccc2)cc1        0.0
C[C@@H](Cc1ccccc1)c1ccccc1   4.9
c1ccc(CCCc2ccccc2)cc1        9.8
C=C(C)/C=C/C=C/C=C/c1ccccc1  168.0